**Electron affinities of radicals (computed, gas phase, 298.15 K, machine-learned potential, ±0.6 kcal/mol)**

radical: anion | electron affinity (kcal/mol)
[C]#Cc1cc(-c2ccccc2)cc(C#C)n1: [C-]#Cc1cc(-c2ccccc2)cc(C#C)n1 | 81.3
[C]#Cc1cc(Br)cc(SC)n1: [C-]#Cc1cc(Br)cc(SC)n1 | 84.4